**Bond strengths, calculated (isolated molecules, 298.15 K, from a machine-learned potential, ±0.5 kcal/mol)**

CN(C)C=CCCN:

{"bond": "C-C", "radicals_formed": "[CH2]C=CN(C)C + [CH2]N", "bond_dissociation_enthalpy_kcal_per_mol": 66.4}
{"bond": "C-N", "radicals_formed": "[CH3] + C[N]C=CCCN", "bond_dissociation_enthalpy_kcal_per_mol": 66.8}
{"bond": "C-H", "radicals_formed": "CN(C)C=C[CH]CN + [H]", "bond_dissociation_enthalpy_kcal_per_mol": 84.9}
{"bond": "C-N", "radicals_formed": "[CH2]CC=CN(C)C + [NH2]", "bond_dissociation_enthalpy_kcal_per_mol": 86.5}
{"bond": "C-H", "radicals_formed": "[CH2]N(C)C=CCCN + [H]", "bond_dissociation_enthalpy_kcal_per_mol": 90.9}
{"bond": "C-H", "radicals_formed": "CN(C)C=CC[CH]N + [H]", "bond_dissociation_enthalpy_kcal_per_mol": 91.7}
{"bond": "C-N", "radicals_formed": "C[N]C + [CH]=CCCN", "bond_dissociation_enthalpy_kcal_per_mol": 95.2}
{"bond": "N-H", "radicals_formed": "CN(C)C=CCC[NH] + [H]", "bond_dissociation_enthalpy_kcal_per_mol": 99.9}
{"bond": "C-C", "radicals_formed": "[CH]=CN(C)C + [CH2]CN", "bond_dissociation_enthalpy_kcal_per_mol": 102.1}
{"bond": "C-H", "radicals_formed": "CN(C)[C]=CCCN + [H]", "bond_dissociation_enthalpy_kcal_per_mol": 106.9}
{"bond": "C-H", "radicals_formed": "CN(C)C=[C]CCN + [H]", "bond_dissociation_enthalpy_kcal_per_mol": 109.4}

C#CC1CC1:

{"bond": "C-H", "radicals_formed": "C#C[C]1CC1 + [H]", "bond_dissociation_enthalpy_kcal_per_mol": 99.5}
{"bond": "C-H", "radicals_formed": "C#CC1[CH]C1 + [H]", "bond_dissociation_enthalpy_kcal_per_mol": 110.2}
{"bond": "C-H", "radicals_formed": "[C]#CC1CC1 + [H]", "bond_dissociation_enthalpy_kcal_per_mol": 131.1}
{"bond": "C-C", "radicals_formed": "[C]#C + [CH]1CC1", "bond_dissociation_enthalpy_kcal_per_mol": 134.4}

NCC#CC[N+](=O)[O-]:

{"bond": "C-N", "radicals_formed": "[CH2]C#CCN + O=[N+][O-]", "bond_dissociation_enthalpy_kcal_per_mol": 45.4}
{"bond": "C-N", "radicals_formed": "[NH2] + [CH2]C#CC[N+](=O)[O-]", "bond_dissociation_enthalpy_kcal_per_mol": 74.2}
{"bond": "C-H", "radicals_formed": "N[CH]C#CC[N+](=O)[O-] + [H]", "bond_dissociation_enthalpy_kcal_per_mol": 80.5}
{"bond": "C-H", "radicals_formed": "NCC#C[CH][N+](=O)[O-] + [H]", "bond_dissociation_enthalpy_kcal_per_mol": 86.2}
{"bond": "N-H", "radicals_formed": "[NH]CC#CC[N+](=O)[O-] + [H]", "bond_dissociation_enthalpy_kcal_per_mol": 101.2}
{"bond": "C-C", "radicals_formed": "[CH2]N + [C]#CC[N+](=O)[O-]", "bond_dissociation_enthalpy_kcal_per_mol": 118.7}
{"bond": "C-C", "radicals_formed": "[C]#CCN + [CH2][N+](=O)[O-]", "bond_dissociation_enthalpy_kcal_per_mol": 120.0}

CCC(C)CC(C)C:

{"bond": "C-C", "radicals_formed": "[CH2]C + C[CH]CC(C)C", "bond_dissociation_enthalpy_kcal_per_mol": 86.0}
{"bond": "C-C", "radicals_formed": "C[CH]CC + [CH2]C(C)C", "bond_dissociation_enthalpy_kcal_per_mol": 86.6}
{"bond": "C-C", "radicals_formed": "[CH2]C(C)CC + C[CH]C", "bond_dissociation_enthalpy_kcal_per_mol": 86.9}
{"bond": "C-C", "radicals_formed": "CC[CH]CC(C)C + [CH3]", "bond_dissociation_enthalpy_kcal_per_mol": 87.3}
{"bond": "C-C", "radicals_formed": "C[CH]CC(C)CC + [CH3]", "bond_dissociation_enthalpy_kcal_per_mol": 87.7}
{"bond": "C-C", "radicals_formed": "[CH3] + [CH2]C(C)CC(C)C", "bond_dissociation_enthalpy_kcal_per_mol": 89.1}
{"bond": "C-H", "radicals_formed": "CCC(C)C[C](C)C + [H]", "bond_dissociation_enthalpy_kcal_per_mol": 96.3}
{"bond": "C-H", "radicals_formed": "CC[C](C)CC(C)C + [H]", "bond_dissociation_enthalpy_kcal_per_mol": 96.4}
{"bond": "C-H", "radicals_formed": "C[CH]C(C)CC(C)C + [H]", "bond_dissociation_enthalpy_kcal_per_mol": 98.6}
{"bond": "C-H", "radicals_formed": "CCC(C)[CH]C(C)C + [H]", "bond_dissociation_enthalpy_kcal_per_mol": 99.2}
{"bond": "C-H", "radicals_formed": "[CH2]CC(C)CC(C)C + [H]", "bond_dissociation_enthalpy_kcal_per_mol": 100.8}
{"bond": "C-H", "radicals_formed": "[CH2]C(CC)CC(C)C + [H]", "bond_dissociation_enthalpy_kcal_per_mol": 101.2}
{"bond": "C-H", "radicals_formed": "[CH2]C(C)CC(C)CC + [H]", "bond_dissociation_enthalpy_kcal_per_mol": 101.8}

N#CCC1CCN=N1:

{"bond": "C-C", "radicals_formed": "[CH2]C#N + [CH]1CCN=N1", "bond_dissociation_enthalpy_kcal_per_mol": 69.3}
{"bond": "C-H", "radicals_formed": "N#CC[C]1CCN=N1 + [H]", "bond_dissociation_enthalpy_kcal_per_mol": 84.9}
{"bond": "C-H", "radicals_formed": "N#CCC1C[CH]N=N1 + [H]", "bond_dissociation_enthalpy_kcal_per_mol": 86.1}
{"bond": "C-H", "radicals_formed": "N#C[CH]C1CCN=N1 + [H]", "bond_dissociation_enthalpy_kcal_per_mol": 93.6}
{"bond": "C-H", "radicals_formed": "N#CCC1[CH]CN=N1 + [H]", "bond_dissociation_enthalpy_kcal_per_mol": 98.9}
{"bond": "C-C", "radicals_formed": "[C]#N + [CH2]C1CCN=N1", "bond_dissociation_enthalpy_kcal_per_mol": 120.5}

C=CC1CC(O)C(=O)O1:

{"bond": "C-H", "radicals_formed": "C=C[C]1CC(O)C(=O)O1 + [H]", "bond_dissociation_enthalpy_kcal_per_mol": 82.8}
{"bond": "C-H", "radicals_formed": "C=CC1C[C](O)C(=O)O1 + [H]", "bond_dissociation_enthalpy_kcal_per_mol": 85.3}
{"bond": "C-O", "radicals_formed": "C=CC1C[CH]C(=O)O1 + [OH]", "bond_dissociation_enthalpy_kcal_per_mol": 90.2}
{"bond": "C-C", "radicals_formed": "[CH]=C + O=C1O[CH]CC1O", "bond_dissociation_enthalpy_kcal_per_mol": 100.1}
{"bond": "C-H", "radicals_formed": "C=CC1[CH]C(O)C(=O)O1 + [H]", "bond_dissociation_enthalpy_kcal_per_mol": 102.1}
{"bond": "O-H", "radicals_formed": "C=CC1CC([O])C(=O)O1 + [H]", "bond_dissociation_enthalpy_kcal_per_mol": 108.3}
{"bond": "C-H", "radicals_formed": "C=[C]C1CC(O)C(=O)O1 + [H]", "bond_dissociation_enthalpy_kcal_per_mol": 109.9}
{"bond": "C-H", "radicals_formed": "[CH]=CC1CC(O)C(=O)O1 + [H]", "bond_dissociation_enthalpy_kcal_per_mol": 111.7}

C#CC1CC(C)CS1:

{"bond": "C-H", "radicals_formed": "C#C[C]1CC(C)CS1 + [H]", "bond_dissociation_enthalpy_kcal_per_mol": 80.4}
{"bond": "C-C", "radicals_formed": "C#CC1C[CH]CS1 + [CH3]", "bond_dissociation_enthalpy_kcal_per_mol": 88.5}
{"bond": "C-H", "radicals_formed": "C#CC1CC(C)[CH]S1 + [H]", "bond_dissociation_enthalpy_kcal_per_mol": 91.8}
{"bond": "C-H", "radicals_formed": "C#CC1C[C](C)CS1 + [H]", "bond_dissociation_enthalpy_kcal_per_mol": 97.0}
{"bond": "C-H", "radicals_formed": "C#CC1[CH]C(C)CS1 + [H]", "bond_dissociation_enthalpy_kcal_per_mol": 100.0}
{"bond": "C-H", "radicals_formed": "C#CC1CC([CH2])CS1 + [H]", "bond_dissociation_enthalpy_kcal_per_mol": 101.8}
{"bond": "C-C", "radicals_formed": "[C]#C + CC1C[CH]SC1", "bond_dissociation_enthalpy_kcal_per_mol": 114.9}
{"bond": "C-H", "radicals_formed": "[C]#CC1CC(C)CS1 + [H]", "bond_dissociation_enthalpy_kcal_per_mol": 131.6}

NNc1cnccc1O:

{"bond": "N-N", "radicals_formed": "[NH2] + [NH]c1cnccc1O", "bond_dissociation_enthalpy_kcal_per_mol": 49.8}
{"bond": "N-H", "radicals_formed": "N[N]c1cnccc1O + [H]", "bond_dissociation_enthalpy_kcal_per_mol": 74.1}
{"bond": "N-H", "radicals_formed": "[NH]Nc1cnccc1O + [H]", "bond_dissociation_enthalpy_kcal_per_mol": 77.9}
{"bond": "O-H", "radicals_formed": "NNc1cnccc1[O] + [H]", "bond_dissociation_enthalpy_kcal_per_mol": 83.6}
{"bond": "C-N", "radicals_formed": "[NH]N + Oc1[c]cncc1", "bond_dissociation_enthalpy_kcal_per_mol": 86.6}
{"bond": "C-H", "radicals_formed": "NNc1[c]nccc1O + [H]", "bond_dissociation_enthalpy_kcal_per_mol": 106.1}
{"bond": "C-H", "radicals_formed": "NNc1cn[c]cc1O + [H]", "bond_dissociation_enthalpy_kcal_per_mol": 108.1}
{"bond": "C-O", "radicals_formed": "NNc1[c]ccnc1 + [OH]", "bond_dissociation_enthalpy_kcal_per_mol": 114.8}
{"bond": "C-H", "radicals_formed": "NNc1cnc[c]c1O + [H]", "bond_dissociation_enthalpy_kcal_per_mol": 115.0}